Bond dissociation enthalpies of Fc1nc(Br)cs1, computed (isolated molecules, 298.15 K, ±0.4 kcal/mol):

bond: radicals formed, bond dissociation enthalpy (kcal/mol)
C-F: [F] (fluorine atom) + Brc1cs[c]n1, 123.1
C-Br: Fc1n[c]cs1 + [Br] (bromine atom), 81.7
C-H: Fc1nc(Br)[c]s1 + [H] (hydrogen atom), 120.2